Tautomers (calculated, isolated molecules, 298.15 K, ±0.5 kcal/mol)

tautomer A	tautomer B	ΔH (A to B) (kcal/mol)	ΔG (A to B) (kcal/mol)
CC(=O)OCOCCl	C=C(O)OCOCCl	26.4	27.2
CS(=O)(=O)N1CC(C(=O)O)CC1=O	CS(=O)(=O)N1CC(=C(O)O)C=C1O	39.8	38.9
CS(=O)(=O)N1CC(C(=O)O)CC1=O	CS(=O)(=O)N1CC(=C(O)O)CC1=O	24.3	23.0
CS(=O)(=O)N1CC(C(=O)O)CC1=O	CS(=O)(=O)N1CC(C(=O)O)C=C1O	16.2	16.4
COC(=O)COC(=O)CC(=O)O	COC(O)=COC(O)=CC(=O)O	35.9	36.9
COC(=O)COC(=O)CC(=O)O	COC(O)=COC(=O)CC(=O)O	27.2	27.1
COC(=O)COC(=O)CC(=O)O	COC(=O)COC(O)=CC(=O)O	8.6	9.9
COC(=O)COC(=O)CC(=O)O	COC(O)=COC(=O)C=C(O)O	33.7	35.1
CC(=O)COC(=O)c1cccc(C#N)c1	CC(O)=COC(=O)c1cccc(C#N)c1	9.5	9.6
CC(=O)COC(=O)c1cccc(C#N)c1	C=C(O)COC(=O)c1cccc(C#N)c1	10.0	10.9
O=C(C[N+](=O)[O-])NCC(F)(F)F	[O-][N+](O)=CC(O)=NCC(F)(F)F	17.6	18.1
O=C(C[N+](=O)[O-])NCC(F)(F)F	[O-][N+](O)=C=C(O)NCC(F)(F)F	54.8	55.2
O=C(C[N+](=O)[O-])NCC(F)(F)F	O=[N+]([O-])C=C(O)NCC(F)(F)F	9.5	10.5
O=C(C[N+](=O)[O-])NCC(F)(F)F	O=C(C=[N+]([O-])O)NCC(F)(F)F	6.9	7.2
CC(=O)Oc1cc(C(=O)O)no1	C=C(O)Oc1cc(C(=O)O)no1	26.2	26.5